Calculated conformers (gas phase, atoms numbered as in the SMILES, hydrogens last, machine-learned potential, ±0.4 kJ/mol):

**C(=N\OCCO[C@@H]1CC[C@@H]2SCO[C@@H]2C1)/n1cnnn1**

conformer: shape | relative energy (kJ/mol)
1: C1-N2-O3-C4 -178°; N2-O3-C4-C5 -180°; O3-C4-C5-O6 -72°; C4-C5-O6-C7 180°; C5-O6-C7-C8 -76°; O6 on C7 equatorial; S11 on C10 axial; O13 on C14 equatorial | 0.00
2: C1-N2-O3-C4 168°; N2-O3-C4-C5 -87°; O3-C4-C5-O6 57°; C4-C5-O6-C7 72°; C5-O6-C7-C8 -164°; O6 on C7 equatorial; S11 on C10 axial; O13 on C14 equatorial | 1.19
3: C1-N2-O3-C4 163°; N2-O3-C4-C5 -88°; O3-C4-C5-O6 57°; C4-C5-O6-C7 76°; C5-O6-C7-C8 -159°; O6 on C7 equatorial; S11 on C10 axial; O13 on C14 equatorial | 1.56
4: C1-N2-O3-C4 -174°; N2-O3-C4-C5 72°; O3-C4-C5-O6 66°; C4-C5-O6-C7 -167°; C5-O6-C7-C8 -66° | 6.30
5: C1-N2-O3-C4 178°; N2-O3-C4-C5 176°; O3-C4-C5-O6 -72°; C4-C5-O6-C7 166°; C5-O6-C7-C8 -166° | 8.97

**C(=N\OCCO[C@@H]1CC[C@@H]2SCO[C@H]2C1)/n1cnnn1**

1: C1-N2-O3-C4 166°; N2-O3-C4-C5 -55°; O3-C4-C5-O6 -47°; C4-C5-O6-C7 -179°; C5-O6-C7-C8 -48°; O6 on C7 axial; S11 on C10 equatorial; O13 on C14 equatorial | 0.00
2: C1-N2-O3-C4 -165°; N2-O3-C4-C5 90°; O3-C4-C5-O6 -68°; C4-C5-O6-C7 163°; C5-O6-C7-C8 -169°; O6 on C7 axial; S11 on C10 equatorial; O13 on C14 equatorial | 5.86
3: C1-N2-O3-C4 -179°; N2-O3-C4-C5 73°; O3-C4-C5-O6 175°; C4-C5-O6-C7 160°; C5-O6-C7-C8 -172°; O6 on C7 axial; S11 on C10 equatorial; O13 on C14 equatorial | 6.56
4: C1-N2-O3-C4 -176°; N2-O3-C4-C5 72°; O3-C4-C5-O6 62°; C4-C5-O6-C7 -107°; C5-O6-C7-C8 -81°; O6 on C7 axial; S11 on C10 equatorial; O13 on C14 equatorial | 6.79

**C(=N/OCCc1occ2ccccc12)/C1CCCCC1**

1: C1-N2-O3-C4 -159°; N2-O3-C4-C5 72°; O3-C4-C5-C6 50°; C4-C5-C6-O7 67°; N2-C1-C15-C16 -79°; C1 on C15 equatorial | 0.00
2: C1-N2-O3-C4 -164°; N2-O3-C4-C5 -179°; O3-C4-C5-C6 -55°; C4-C5-C6-O7 -57°; N2-C1-C15-C16 63°; C1 on C15 equatorial | 8.16
3: C1-N2-O3-C4 -170°; N2-O3-C4-C5 175°; O3-C4-C5-C6 -62°; C4-C5-C6-O7 -88°; N2-C1-C15-C16 159°; C1 on C15 axial | 11.86
4: C1-N2-O3-C4 -179°; N2-O3-C4-C5 179°; O3-C4-C5-C6 -179°; C4-C5-C6-O7 74°; N2-C1-C15-C16 -108°; C1 on C15 equatorial | 14.97
5: C1-N2-O3-C4 -179°; N2-O3-C4-C5 -177°; O3-C4-C5-C6 -178°; C4-C5-C6-O7 76°; N2-C1-C15-C16 76°; C1 on C15 axial | 18.63

**C(=N/OCNc1nnns1)/c1cccc(NCc2cnoc2)c1**

1: C1-N2-O3-C4 166°; N2-O3-C4-N5 -74°; O3-C4-N5-C6 -66°; C4-N5-C6-N7 -16°; N2-C1-C11-C12 160° | 0.00
2: C1-N2-O3-C4 -178°; N2-O3-C4-N5 -176°; O3-C4-N5-C6 -62°; C4-N5-C6-N7 158°; N2-C1-C11-C12 -155° | 3.83
3: C1-N2-O3-C4 152°; N2-O3-C4-N5 -74°; O3-C4-N5-C6 -57°; C4-N5-C6-N7 157°; N2-C1-C11-C12 -169° | 4.67
4: C1-N2-O3-C4 139°; N2-O3-C4-N5 -100°; O3-C4-N5-C6 66°; C4-N5-C6-N7 -148°; N2-C1-C11-C12 -140° | 8.08
5: C1-N2-O3-C4 -175°; N2-O3-C4-N5 72°; O3-C4-N5-C6 64°; C4-N5-C6-N7 -166°; N2-C1-C11-C12 12° | 11.00

**C(=N/OCS[C@@]12CCCCN[C@@H]1CCOCC2)/c1cnn[nH]1**

1: C1-N2-O3-C4 161°; N2-O3-C4-S5 155°; O3-C4-S5-C6 79°; C4-S5-C6-C7 -165°; N2-C1-C18-C19 -176°; hydrogen bond N22-H···N11 1.77 Å | 0.00
2: C1-N2-O3-C4 -170°; N2-O3-C4-S5 71°; O3-C4-S5-C6 64°; C4-S5-C6-C7 -84°; N2-C1-C18-C19 174°; hydrogen bond N22-H···O3 2.12 Å | 5.87
3: C1-N2-O3-C4 -169°; N2-O3-C4-S5 73°; O3-C4-S5-C6 74°; C4-S5-C6-C7 -108°; N2-C1-C18-C19 174°; hydrogen bond N22-H···O3 2.13 Å | 12.28
4: C1-N2-O3-C4 -178°; N2-O3-C4-S5 173°; O3-C4-S5-C6 -75°; C4-S5-C6-C7 -45°; N2-C1-C18-C19 175°; hydrogen bond N22-H···O3 2.10 Å | 15.01
5: C1-N2-O3-C4 -170°; N2-O3-C4-S5 72°; O3-C4-S5-C6 60°; C4-S5-C6-C7 43°; N2-C1-C18-C19 175°; hydrogen bond N22-H···O3 2.12 Å | 20.38

**C(=N/OCS[C@@]12CCCCN[C@H]1CCOCC2)/c1cnn[nH]1**

1: C1-N2-O3-C4 -178°; N2-O3-C4-S5 161°; O3-C4-S5-C6 100°; C4-S5-C6-C7 92°; N2-C1-C18-C19 172°; hydrogen bond N22-H···O15 1.91 Å | 0.00
2: C1-N2-O3-C4 180°; N2-O3-C4-S5 -174°; O3-C4-S5-C6 79°; C4-S5-C6-C7 46°; N2-C1-C18-C19 -176°; hydrogen bond N22-H···O3 2.09 Å | 2.20
3: C1-N2-O3-C4 -180°; N2-O3-C4-S5 -173°; O3-C4-S5-C6 77°; C4-S5-C6-C7 44°; N2-C1-C18-C19 -175°; hydrogen bond N22-H···O3 2.09 Å | 2.26
4: C1-N2-O3-C4 -173°; N2-O3-C4-S5 79°; O3-C4-S5-C6 156°; C4-S5-C6-C7 -71°; N2-C1-C18-C19 -178°; hydrogen bond N22-H···O3 2.12 Å | 8.43
5: C1-N2-O3-C4 179°; N2-O3-C4-S5 171°; O3-C4-S5-C6 -76°; C4-S5-C6-C7 -169°; N2-C1-C18-C19 177°; hydrogen bond N22-H···O3 2.09 Å | 12.61